Electron affinities of radicals, calculated (isolated molecules, 298.15 K, machine-learned potential, ±0.5 kcal/mol)

radical,anion,electron affinity (kcal/mol)
CC(C)CC(C)CC[NH],CC(C)CC(C)CC[NH-],20.0
[O]Nc1ccccc1F,[O-]Nc1ccccc1F,28.7
O[N]c1ccccc1F,O[N-]c1ccccc1F,34.9
CC#C[SiH2]CC[O],CC#C[SiH2]CC[O-],46.0
CC(=N[O])C(N)=O,CC(=N[O-])C(N)=O,53.7
CC(=NO)C([NH])=O,CC(=NO)C([NH-])=O,69.4